Reaction enthalpies from bond strengths (calculated, isolated molecules, 298.15 K, bond dissociation enthalpies in kJ/mol, ±2 kJ/mol):

CC(C)CNC(=O)OCN(C)C + Cl → CC(C)CNC(=O)OCN(C)CCl + [H][H]
Broken: C-H in CC(C)CNC(=O)OCN(C)C 398.5, Cl-H in Cl 431.1
Formed: C-Cl in CC(C)CNC(=O)OCN(C)CCl 356.4, H-H in [H][H] 435.4
ΔH = 829.6 - 791.8 = 37.8 kJ/mol